# Computed bond dissociation enthalpies (gas phase, 298.15 K, from a machine-learned potential, ±1.9 kJ/mol)

## N#CC1CCN(N)CC1

bond: radicals formed; bond dissociation enthalpy (kJ/mol)
C-C: [C]#N + NN1CC[CH]CC1; 503.0
C-H: N#CC1[CH]CN(N)CC1 + [H] (hydrogen atom); 425.2
C-H: N#CC1C[CH]N(N)CC1 + [H] (hydrogen atom); 387.8
C-H: N#C[C]1CCN(N)CC1 + [H] (hydrogen atom); 379.8
N-H: N#CC1CCN([NH])CC1 + [H] (hydrogen atom); 344.0
N-N: N#CC1CC[N]CC1 + [NH2] (amino radical); 270.0

## CNC(=O)NCN

N-H: CNC(=O)[N]CN + [H] (hydrogen atom); 429.0
N-H: CNC(=O)NC[NH] + [H] (hydrogen atom); 427.9
N-H: C[N]C(=O)NCN + [H] (hydrogen atom); 424.0
C-N: CN[C]=O + [NH]CN; 394.7
C-H: [CH2]NC(=O)NCN + [H] (hydrogen atom); 393.3
C-N: C[NH] + NCN[C]=O; 393.2
C-H: CNC(=O)N[CH]N + [H] (hydrogen atom); 386.3
C-N: [CH3] (methyl radical) + [NH]C(=O)NCN; 373.8
C-N: CNC([NH])=O + [CH2]N; 364.2
C-N: [CH2]NC(=O)NC + [NH2] (amino radical); 348.8

## CSC1=NCCO1

C-H: [CH2]SC1=NCCO1 + [H] (hydrogen atom); 402.4
C-H: CSC1=NC[CH]O1 + [H] (hydrogen atom); 400.1
C-S: C[S] + [C]1=NCCO1; 381.6
C-H: CSC1=N[CH]CO1 + [H] (hydrogen atom); 368.0
C-S: [CH3] (methyl radical) + [S]C1=NCCO1; 319.0

## C=CN1CCNCC1

C-H: [CH]=CN1CCNCC1 + [H] (hydrogen atom); 470.2
C-H: C=[C]N1CCNCC1 + [H] (hydrogen atom); 448.2
C-N: [CH]=C (vinyl radical) + C1CNCC[N]1; 402.9
N-H: C=CN1CC[N]CC1 + [H] (hydrogen atom); 400.2
C-H: C=CN1C[CH]NCC1 + [H] (hydrogen atom); 389.0
C-H: C=CN1[CH]CNCC1 + [H] (hydrogen atom); 388.9